## Conformers (computed, gas phase, atoms numbered as in the SMILES, hydrogens last, ±0.4 kJ/mol)

### O=C(O)[C@]1(N[C@]2(B(O)O)C[C@H]3CCC[C@H]3N2)CO1

conformer: shape | relative energy (kJ/mol)
1: O1-C2-O3-H19 0°; O1-C2-C4-N5 14°; C2-C4-N5-C6 -60°; C4-N5-C6-B7 -13°; N5-C6-B7-O8 -36°; hydrogen bond O9-H···N16 2.12 Å; hydrogen bond N16-H···O1 2.29 Å | 0.00
2: O1-C2-O3-H19 -2°; O1-C2-C4-N5 -14°; C2-C4-N5-C6 46°; C4-N5-C6-B7 -84°; N5-C6-B7-O8 -36° | 3.95
3: O1-C2-O3-H19 -3°; O1-C2-C4-N5 118°; C2-C4-N5-C6 -59°; C4-N5-C6-B7 -55°; N5-C6-B7-O8 -91°; hydrogen bond O9-H···O1 2.19 Å | 22.46
4: O1-C2-O3-H19 1°; O1-C2-C4-N5 -147°; C2-C4-N5-C6 74°; C4-N5-C6-B7 54°; N5-C6-B7-O8 82°; hydrogen bond O8-H···N16 2.28 Å | 25.30
5: O1-C2-O3-H19 180°; O1-C2-C4-N5 156°; C2-C4-N5-C6 -90°; C4-N5-C6-B7 -50°; N5-C6-B7-O8 -78°; hydrogen bond O3-H···N5 2.04 Å; hydrogen bond O9-H···N16 2.19 Å | 31.42

### O=C(O)C1(NCc2ncsn2)CCOCC1

1: O1-C2-O3-H17 -175°; O1-C2-C4-N5 153°; C2-C4-N5-C6 -77°; C4-N5-C6-C7 -81°; N5-C6-C7-N8 -43°; C2 on C4 axial; N5 on C4 equatorial; hydrogen bond O3-H···N5 1.92 Å | 0.00
2: O1-C2-O3-H17 -1°; O1-C2-C4-N5 -135°; C2-C4-N5-C6 59°; C4-N5-C6-C7 -160°; N5-C6-C7-N8 -161°; C2 on C4 equatorial; N5 on C4 axial | 1.40
3: O1-C2-O3-H17 174°; O1-C2-C4-N5 -156°; C2-C4-N5-C6 85°; C4-N5-C6-C7 -72°; N5-C6-C7-N8 -77°; C2 on C4 axial; N5 on C4 equatorial; hydrogen bond O3-H···N5 1.96 Å | 1.44
4: O1-C2-O3-H17 1°; O1-C2-C4-N5 -105°; C2-C4-N5-C6 59°; C4-N5-C6-C7 -172°; N5-C6-C7-N8 50°; C2 on C4 axial; N5 on C4 equatorial | 1.56
5: O1-C2-O3-H17 -175°; O1-C2-C4-N5 152°; C2-C4-N5-C6 -76°; C4-N5-C6-C7 -83°; N5-C6-C7-N8 146°; C2 on C4 axial; N5 on C4 equatorial; hydrogen bond O3-H···N5 1.92 Å | 1.81

### O=C(O)C1(NS(=O)(=O)c2cncs2)CCCCCCC1

1: O1-C2-O3-H21 4°; O1-C2-C4-N5 -147°; C2-C4-N5-S6 61°; C4-N5-S6-O7 -19°; N5-S6-C9-C10 -118° | 0.00
2: O1-C2-O3-H21 4°; O1-C2-C4-N5 -145°; C2-C4-N5-S6 56°; C4-N5-S6-O7 -16°; N5-S6-C9-C10 -111° | 3.13
3: O1-C2-O3-H21 5°; O1-C2-C4-N5 -144°; C2-C4-N5-S6 55°; C4-N5-S6-O7 -15°; N5-S6-C9-C10 74° | 7.13
4: O1-C2-O3-H21 2°; O1-C2-C4-N5 -39°; C2-C4-N5-S6 -65°; C4-N5-S6-O7 152°; N5-S6-C9-C10 118° | 10.35
5: O1-C2-O3-H21 2°; O1-C2-C4-N5 -41°; C2-C4-N5-S6 -75°; C4-N5-S6-O7 -59°; N5-S6-C9-C10 -91° | 13.59

### O=C(O)[C@]1(Nc2ccc[nH]2)CCC[C@H](NCc2cn[nH]n2)C1

1: O1-C2-O3-H23 0°; O1-C2-C4-N5 -9°; C2-C4-N5-C6 -72°; C4-N5-C6-C7 -110°; C13-C14-N15-C16 75°; C2 on C4 equatorial; N5 on C4 axial; N15 on C14 equatorial; hydrogen bond N10-H···O1 2.10 Å | 0.00
2: O1-C2-O3-H23 -3°; O1-C2-C4-N5 -58°; C2-C4-N5-C6 -53°; C4-N5-C6-C7 -97°; C13-C14-N15-C16 168°; C2 on C4 axial; N5 on C4 equatorial; N15 on C14 axial | 4.41
3: O1-C2-O3-H23 2°; O1-C2-C4-N5 111°; C2-C4-N5-C6 -59°; C4-N5-C6-C7 82°; C13-C14-N15-C16 162°; C2 on C4 axial; N5 on C4 equatorial; N15 on C14 axial | 7.10
4: O1-C2-O3-H23 1°; O1-C2-C4-N5 10°; C2-C4-N5-C6 -83°; C4-N5-C6-C7 -109°; C13-C14-N15-C16 174°; C2 on C4 equatorial; N5 on C4 axial; N15 on C14 equatorial; hydrogen bond N10-H···O1 2.05 Å | 8.48
5: O1-C2-O3-H23 177°; O1-C2-C4-N5 -63°; C2-C4-N5-C6 -67°; C4-N5-C6-C7 72°; C13-C14-N15-C16 165°; C2 on C4 axial; N5 on C4 equatorial; N15 on C14 axial | 14.29

### O=C(O)[C@]1(Nc2ccc[nH]2)CCC[C@@H](NCc2cn[nH]n2)C1

1: O1-C2-O3-H23 176°; O1-C2-C4-N5 -152°; C2-C4-N5-C6 81°; C4-N5-C6-C7 108°; C13-C14-N15-C16 -166°; C2 on C4 axial; N5 on C4 equatorial; N15 on C14 equatorial | 0.00
2: O1-C2-O3-H23 0°; O1-C2-C4-N5 106°; C2-C4-N5-C6 105°; C4-N5-C6-C7 109°; C13-C14-N15-C16 -68°; C2 on C4 axial; N5 on C4 equatorial; N15 on C14 equatorial | 6.12
3: O1-C2-O3-H23 1°; O1-C2-C4-N5 -76°; C2-C4-N5-C6 -173°; C4-N5-C6-C7 -80°; C13-C14-N15-C16 -63°; C2 on C4 axial; N5 on C4 equatorial; N15 on C14 equatorial | 6.48
4: O1-C2-O3-H23 1°; O1-C2-C4-N5 -106°; C2-C4-N5-C6 -106°; C4-N5-C6-C7 -108°; C13-C14-N15-C16 -130°; C2 on C4 axial; N5 on C4 equatorial; N15 on C14 equatorial | 12.81
5: O1-C2-O3-H23 1°; O1-C2-C4-N5 -92°; C2-C4-N5-C6 78°; C4-N5-C6-C7 127°; C13-C14-N15-C16 70°; C2 on C4 axial; N5 on C4 equatorial; N15 on C14 equatorial; hydrogen bond N10-H···O1 2.14 Å | 15.44

### O=C(O)[C@]1(Nc2cccnn2)CC[C@H](Cl)C[C@H](O)C1

1: O1-C2-O3-H20 169°; O1-C2-C4-N5 -116°; C2-C4-N5-C6 -76°; C4-N5-C6-C7 -162°; C16-C17-O18-H33 -70°; hydrogen bond O3-H···N11 1.68 Å; hydrogen bond O18-H···O1 1.93 Å | 0.00
2: O1-C2-O3-H20 -3°; O1-C2-C4-N5 150°; C2-C4-N5-C6 -50°; C4-N5-C6-C7 171°; C16-C17-O18-H33 50° | 6.88
3: O1-C2-O3-H20 -4°; O1-C2-C4-N5 39°; C2-C4-N5-C6 48°; C4-N5-C6-C7 -170°; C16-C17-O18-H33 54° | 10.38
4: O1-C2-O3-H20 173°; O1-C2-C4-N5 -151°; C2-C4-N5-C6 79°; C4-N5-C6-C7 -38°; C16-C17-O18-H33 -61°; hydrogen bond O18-H···O1 1.96 Å | 12.17
5: O1-C2-O3-H20 -3°; O1-C2-C4-N5 149°; C2-C4-N5-C6 -51°; C4-N5-C6-C7 172°; C16-C17-O18-H33 179° | 12.67